# Enthalpies of isomers, calculated (isolated molecules, 298.15 K)

## C8H11NO4 (±0.01 eV)

isomer,relative enthalpy (eV)
C=CC/C=N\OC(=O)CC(=O)OC,0.046
C=CC/C=N/OC(=O)CC(=O)OC,0.000

## C19H28N2O2S (±0.04 eV)

isomer,relative enthalpy (eV)
C=CN1[C@@H]2SC[C@@H](C(=O)OC)[C@@H]2CC[C@]1(C)C#C[C@@H]1CCCCN1,1.925
Cc1cccc(/C=C\[C@@H]2CCCCN2)c1S(=O)(=O)NC1CCCC1,0.724
O=C(Oc1ccccc1NC1CCCSCCC1)[C@@H]1CCCNC1,0.036
CS[C@@H]1N[C@H]2CCCN[C@@H]2[C@@H](CCO)[C@@H]1CC(=O)c1ccccc1,0.032
CCO[C@@H]1CCCC[C@@H]2[C@@H]1CCCS[C@@H]2C(=O)Nc1cccnc1,0.000